Vibrations of CP(C)n1ncc(C(=O)OCNC(=O)c2ccccc2)n1, C13H15N4O3P, computed (isolated molecules, harmonic):

Frequencies (harmonic, cm-1): 13, 17, 25, 41, 48, 65, 84, 96, 115, 147, 173, 194, 200, 213, 223, 244, 262, 309, 319, 344, 361, 380, 410, 423, 478, 492, 528, 579, 609, 626, 666, 679, 692, 698, 702, 724, 727, 795, 807, 814, 839, 856, 864, 884, 892, 909, 949, 961, 982, 996, 997, 1013, 1017, 1033, 1042, 1063, 1101, 1139, 1142, 1175, 1189, 1201, 1235, 1244, 1259, 1302, 1317, 1331, 1332, 1342, 1353, 1397, 1432, 1443, 1457, 1469, 1469, 1481, 1483, 1485, 1522, 1543, 1550, 1630, 1653, 1750, 1790, 3036, 3038, 3117, 3127, 3129, 3142, 3145, 3182, 3189, 3199, 3200, 3208, 3215, 3285, 3642
Zero-point energy: 174.0 kcal/mol
Entropy at 298.15 K (vibrations below 60 cm^-1 counted as 60): 622.3 J/(mol K)
Rotational constants (GHz): 0.550, 0.109, 0.101